Reaction energies (computed, gas phase, 298.15 K, ±3 kJ/mol)

reaction: type; ΔH (kJ/mol)
- CC(C)C(Oc1ncncn1)n1ccnc1CO + C = CC(Oc1ncncn1)n1ccnc1CO + CCC: exchange of groups with methane; 23.5
- O=C(O)CC(O)S + ClCl = O=C(O)CC(O)(S)Cl + Cl: chlorination of a saturated carbon; -125.6
- CC(C)CCC1CC1 + [H][H] = CC(C)CCC(C)C: opening of the three-membered ring with hydrogen; -156.6
- CC(=O)NC(CCO)C(=O)NCS(C)(=O)=O = CC(=O)NC(CC=O)C(=O)NCS(C)(=O)=O + [H][H]: loss of hydrogen from the alcohol; 77.0
- O=C(Cc1ccccc1)NCO + ClCl = O=C(Cc1ccccc1Cl)NCO + Cl: chlorination of the aromatic ring; -123.2
- NC(=O)CC=CCC1CC1 + BrBr = NC(=O)CC(Br)C(Br)CC1CC1: addition of bromine to the C=C bond; -122.3
- COCCC(CC1CC1)C1CC1 + ClCl = COCCC(CC1CC1Cl)C1CC1 + Cl: chlorination of a saturated carbon; -119.5
- NC(=O)C1CCCCC1[N+](=O)[O-] + ClCl = NC(=O)C1CCC(Cl)CC1[N+](=O)[O-] + Cl: chlorination of a saturated carbon; -126.2
- CP(CCO)CC(C)(CO)c1cnnnc1F = CP(CCO)CC(C)(C=O)c1cnnnc1F + [H][H]: loss of hydrogen from the alcohol; 85.1
- COC(=O)C=Cc1ccc(OC)cc1 + C=CC=C = COC(=O)C1CC=CCC1c1ccc(OC)cc1: Diels-Alder reaction with 1,3-butadiene; -147.5
- CC(=O)NCCc1cccc(C(C)C)c1 + O = CC(=O)O + CC(C)c1cccc(CCN)c1: hydrolysis of the C(=O)-N bond; 28.3
- CSc1cncc(C#N)c1 + O = CSc1cncc(C(N)=O)c1: addition of water to the C≡N bond; -79.3